Conformers (computed, isolated molecules, atoms numbered as in the SMILES, hydrogens last, ±0.4 kJ/mol)

C1C[C@H]2CCO[C@]23CNC[C@H]3C1

conformer,shape,energy above the lowest (kJ/mol)
1,C4 on C3 equatorial; O6 on C7 axial; C8 on C7 equatorial; C10 on C11 equatorial,0.00
2,differs in other angles,10.05
3,differs in other angles,14.32

C1C[C@H]2CCO[C@]23CNC[C@@H]3C1

conformer,shape,energy above the lowest (kJ/mol)
1,C4 on C3 axial; O6 on C7 equatorial; C8 on C7 axial; C10 on C11 equatorial,0.00
2,differs in other angles,5.08
3,differs in other angles,10.51
4,differs in other angles,15.68

O=C(O)CCC(=O)c1ccc(Cl)cc1

conformer,shape,energy above the lowest (kJ/mol)
1,O1-C2-O3-H15 1°; O1-C2-C4-C5 -17°; C2-C4-C5-C6 -68°; C4-C5-C6-O7 -5°; C5-C6-C8-C9 -179°,0.00
2,O1-C2-O3-H15 0°; O1-C2-C4-C5 1°; C2-C4-C5-C6 -180°; C4-C5-C6-O7 0°; C5-C6-C8-C9 179°,2.22
3,O1-C2-O3-H15 -1°; O1-C2-C4-C5 2°; C2-C4-C5-C6 68°; C4-C5-C6-O7 39°; C5-C6-C8-C9 -154°,4.27
4,O1-C2-O3-H15 -2°; O1-C2-C4-C5 154°; C2-C4-C5-C6 -61°; C4-C5-C6-O7 -2°; C5-C6-C8-C9 0°,6.21